**Isomers, computed (isolated molecules, 298.15 K)**

C13H26N2OS (±0.3 kcal/mol)

isomer: relative enthalpy (kcal/mol)
CN(C)/C=C/[C@H]1NCC[C@H](C(C)(C)C)[C@@]1(O)S: 3.6
CN(C)/C=C/[C@H]1NCC[C@@H](C(C)(C)C)[C@]1(O)S: 2.0
CN(C)/C=C/[C@H]1NCC[C@H](C(C)(C)C)[C@]1(O)S: 4.1
CN(C)/C=C/[C@H]1NCC[C@@H](C(C)(C)C)[C@@]1(O)S: 0.0

C9H10FN3O4 (±0.7 kcal/mol)

COc1ncc(C(=O)O[C@@H]2[C@@H](F)C[C@H]2O)nn1: 0.0
C[C@H](F)c1c(NO)cnc(C(=O)O)c1/C=N/O: 14.5